# Reaction enthalpies from bond strengths (computed, gas phase, 298.15 K, bond dissociation enthalpies in kJ/mol, ±2 kJ/mol)

C=C(C)CC=CCC(C)=O + hydrogen sulfide (S) → C=C(C)S + CC=CCC(C)=O: ΔH 14 kJ/mol
  broken: C-C in C=C(C)CC=CCC(C)=O 352, S-H in hydrogen sulfide (S) 380
  formed: C-S in C=C(C)S 353, C-H in CC=CCC(C)=O 365

C=C(C)CC=CCCl + hydrogen sulfide (S) → methanethiol (CS) + C=CCC=CCCl: ΔH 35 kJ/mol
  broken: C-C in C=C(C)CC=CCCl 419, S-H in hydrogen sulfide (S) 380
  formed: C-S in methanethiol (CS) 311, C-H in C=CCC=CCCl 453